Bond dissociation enthalpies (calculated, isolated molecules, 298.15 K, ±0.5 kcal/mol)

N#Cc1ccc(C2CCO2)cc1:

{"bond": "C-C", "radicals_formed": "[C]#N + [c]1ccc(C2CCO2)cc1", "bond_dissociation_enthalpy_kcal_per_mol": 134.1}
{"bond": "C-H", "radicals_formed": "N#Cc1[c]cc(C2CCO2)cc1 + [H]", "bond_dissociation_enthalpy_kcal_per_mol": 114.3}
{"bond": "C-H", "radicals_formed": "N#Cc1c[c]c(C2CCO2)cc1 + [H]", "bond_dissociation_enthalpy_kcal_per_mol": 113.2}
{"bond": "C-H", "radicals_formed": "N#Cc1ccc(C2[CH]CO2)cc1 + [H]", "bond_dissociation_enthalpy_kcal_per_mol": 102.3}
{"bond": "C-C", "radicals_formed": "N#Cc1cc[c]cc1 + [CH]1CCO1", "bond_dissociation_enthalpy_kcal_per_mol": 101.5}
{"bond": "C-H", "radicals_formed": "N#Cc1ccc(C2C[CH]O2)cc1 + [H]", "bond_dissociation_enthalpy_kcal_per_mol": 95.8}
{"bond": "C-H", "radicals_formed": "N#Cc1ccc([C]2CCO2)cc1 + [H]", "bond_dissociation_enthalpy_kcal_per_mol": 80.3}

C=CC(OC(C)=O)C(F)F:

{"bond": "C-F", "radicals_formed": "C=CC([CH]F)OC(C)=O + [F]", "bond_dissociation_enthalpy_kcal_per_mol": 120.2}
{"bond": "C-H", "radicals_formed": "[CH]=CC(OC(C)=O)C(F)F + [H]", "bond_dissociation_enthalpy_kcal_per_mol": 112.4}
{"bond": "C-H", "radicals_formed": "C=[C]C(OC(C)=O)C(F)F + [H]", "bond_dissociation_enthalpy_kcal_per_mol": 111.2}
{"bond": "C-H", "radicals_formed": "C=CC(OC(C)=O)[C](F)F + [H]", "bond_dissociation_enthalpy_kcal_per_mol": 102.3}
{"bond": "C-O", "radicals_formed": "C=CC([O])C(F)F + C[C]=O", "bond_dissociation_enthalpy_kcal_per_mol": 101.1}
{"bond": "C-C", "radicals_formed": "[CH]=C + CC(=O)O[CH]C(F)F", "bond_dissociation_enthalpy_kcal_per_mol": 100.0}
{"bond": "C-H", "radicals_formed": "[CH2]C(=O)OC(C=C)C(F)F + [H]", "bond_dissociation_enthalpy_kcal_per_mol": 98.7}
{"bond": "C-C", "radicals_formed": "C=CC(O[C]=O)C(F)F + [CH3]", "bond_dissociation_enthalpy_kcal_per_mol": 95.0}
{"bond": "C-H", "radicals_formed": "C=C[C](OC(C)=O)C(F)F + [H]", "bond_dissociation_enthalpy_kcal_per_mol": 86.6}
{"bond": "C-C", "radicals_formed": "C=C[CH]OC(C)=O + F[CH]F", "bond_dissociation_enthalpy_kcal_per_mol": 77.0}
{"bond": "C-O", "radicals_formed": "C=C[CH]C(F)F + CC([O])=O", "bond_dissociation_enthalpy_kcal_per_mol": 74.0}